Computed tautomeric equilibria (gas phase, 298.15 K, ±0.3 to 1 kcal/mol)

{"tautomer_a": "CC(C)=C1C=CC(c2ccc(N)cc2)=N1", "tautomer_b": "C=C(C)c1ccc(-c2ccc(N)cc2)[nH]1", "delta_h_a_to_b_kcal_per_mol": -4.9, "delta_g_a_to_b_kcal_per_mol": -4.7, "b_at_equilibrium": ">99"}
{"tautomer_a": "CC(C)=c1ccc(=C2C=CC(=N)C=C2)[nH]1", "tautomer_b": "C=C(C)c1ccc(-c2ccc(N)cc2)[nH]1", "delta_h_a_to_b_kcal_per_mol": -23.8, "delta_g_a_to_b_kcal_per_mol": -22.8, "b_at_equilibrium": ">99"}
{"tautomer_a": "CC(=O)NCC(O)=CCN", "tautomer_b": "CC(=O)NCC(=O)CCN", "delta_h_a_to_b_kcal_per_mol": -8.4, "delta_g_a_to_b_kcal_per_mol": -9.2, "b_at_equilibrium": ">99"}
{"tautomer_a": "C=C(O)NCC(O)=CCN", "tautomer_b": "CC(=O)NCC(=O)CCN", "delta_h_a_to_b_kcal_per_mol": -33.0, "delta_g_a_to_b_kcal_per_mol": -34.6, "b_at_equilibrium": ">99"}
{"tautomer_a": "CC(O)=NC=C(O)CCN", "tautomer_b": "CC(=O)NCC(=O)CCN", "delta_h_a_to_b_kcal_per_mol": -17.3, "delta_g_a_to_b_kcal_per_mol": -18.0, "b_at_equilibrium": ">99"}
{"tautomer_a": "CC(=O)NC=C(O)CCN", "tautomer_b": "CC(=O)NCC(=O)CCN", "delta_h_a_to_b_kcal_per_mol": -5.3, "delta_g_a_to_b_kcal_per_mol": -6.3, "b_at_equilibrium": ">99"}
{"tautomer_a": "C=C(O)OCC=Cc1cccc(C)c1", "tautomer_b": "CC(=O)OCC=Cc1cccc(C)c1", "delta_h_a_to_b_kcal_per_mol": -26.0, "delta_g_a_to_b_kcal_per_mol": -26.5, "b_at_equilibrium": ">99"}
{"tautomer_a": "C=C(O)c1cc2ccc(C#N)cc2o1", "tautomer_b": "CC(=O)c1cc2ccc(C#N)cc2o1", "delta_h_a_to_b_kcal_per_mol": -10.1, "delta_g_a_to_b_kcal_per_mol": -10.7, "b_at_equilibrium": ">99"}
{"tautomer_a": "CSC(CO)N=O", "tautomer_b": "CSC(CO)=NO", "delta_h_a_to_b_kcal_per_mol": -18.1, "delta_g_a_to_b_kcal_per_mol": -17.1, "b_at_equilibrium": ">99"}
{"tautomer_a": "CC(C)(C)C(=N)C(O)NCCc1ccccc1", "tautomer_b": "CC(C)(C)C(N)C(=O)NCCc1ccccc1", "delta_h_a_to_b_kcal_per_mol": -22.6, "delta_g_a_to_b_kcal_per_mol": -22.4, "b_at_equilibrium": ">99"}
{"tautomer_a": "CC(C)(C)C(N)C(O)=NCCc1ccccc1", "tautomer_b": "CC(C)(C)C(N)C(=O)NCCc1ccccc1", "delta_h_a_to_b_kcal_per_mol": -13.4, "delta_g_a_to_b_kcal_per_mol": -13.7, "b_at_equilibrium": ">99"}
{"tautomer_a": "CC(C)(C)C(N)=C(O)NCCc1ccccc1", "tautomer_b": "CC(C)(C)C(N)C(=O)NCCc1ccccc1", "delta_h_a_to_b_kcal_per_mol": -25.9, "delta_g_a_to_b_kcal_per_mol": -26.3, "b_at_equilibrium": ">99"}
{"tautomer_a": "OB(O)C(=S)C=C1C=CNC=C1", "tautomer_b": "OB(O)C(=S)Cc1ccncc1", "delta_h_a_to_b_kcal_per_mol": -5.8, "delta_g_a_to_b_kcal_per_mol": -6.1, "b_at_equilibrium": ">99"}
{"tautomer_a": "OB(O)C(S)=Cc1ccncc1", "tautomer_b": "OB(O)C(=S)Cc1ccncc1", "delta_h_a_to_b_kcal_per_mol": 2.3, "delta_g_a_to_b_kcal_per_mol": 2.4, "b_at_equilibrium": 2}
{"tautomer_a": "C=C(O)c1cc(C(=O)O)ccn1", "tautomer_b": "CC(=O)c1cc(C(=O)O)ccn1", "delta_h_a_to_b_kcal_per_mol": -8.1, "delta_g_a_to_b_kcal_per_mol": -8.8, "b_at_equilibrium": ">99"}
{"tautomer_a": "OCCC(O)=Nc1cccc(S)c1", "tautomer_b": "O=C(CCO)Nc1cccc(S)c1", "delta_h_a_to_b_kcal_per_mol": -10.7, "delta_g_a_to_b_kcal_per_mol": -10.8, "b_at_equilibrium": ">99"}
{"tautomer_a": "OCCC(O)=NC1=CC=CC(=S)C1", "tautomer_b": "O=C(CCO)Nc1cccc(S)c1", "delta_h_a_to_b_kcal_per_mol": -33.8, "delta_g_a_to_b_kcal_per_mol": -34.1, "b_at_equilibrium": ">99"}
{"tautomer_a": "OCCC(O)=NC1=CC(=S)CC=C1", "tautomer_b": "O=C(CCO)Nc1cccc(S)c1", "delta_h_a_to_b_kcal_per_mol": -34.8, "delta_g_a_to_b_kcal_per_mol": -34.8, "b_at_equilibrium": ">99"}
{"tautomer_a": "O=C(CCO)N=C1C=CCC(=S)C1", "tautomer_b": "O=C(CCO)Nc1cccc(S)c1", "delta_h_a_to_b_kcal_per_mol": -33.6, "delta_g_a_to_b_kcal_per_mol": -33.7, "b_at_equilibrium": ">99"}
{"tautomer_a": "C=C(O)OC=C(O)COC", "tautomer_b": "COCC(=O)COC(C)=O", "delta_h_a_to_b_kcal_per_mol": -35.1, "delta_g_a_to_b_kcal_per_mol": -35.4, "b_at_equilibrium": ">99"}
{"tautomer_a": "C=C(O)OCC(O)=COC", "tautomer_b": "COCC(=O)COC(C)=O", "delta_h_a_to_b_kcal_per_mol": -34.1, "delta_g_a_to_b_kcal_per_mol": -35.0, "b_at_equilibrium": ">99"}
{"tautomer_a": "COC=C(O)COC(C)=O", "tautomer_b": "COCC(=O)COC(C)=O", "delta_h_a_to_b_kcal_per_mol": -7.0, "delta_g_a_to_b_kcal_per_mol": -6.8, "b_at_equilibrium": ">99"}
{"tautomer_a": "COCC(O)=COC(C)=O", "tautomer_b": "COCC(=O)COC(C)=O", "delta_h_a_to_b_kcal_per_mol": -9.7, "delta_g_a_to_b_kcal_per_mol": -9.8, "b_at_equilibrium": ">99"}
{"tautomer_a": "S=C1CCC(=S)O1", "tautomer_b": "Sc1ccc(S)o1", "delta_h_a_to_b_kcal_per_mol": 3.1, "delta_g_a_to_b_kcal_per_mol": 1.9, "b_at_equilibrium": 4}
{"tautomer_a": "S=C1CC=C(S)O1", "tautomer_b": "Sc1ccc(S)o1", "delta_h_a_to_b_kcal_per_mol": -4.5, "delta_g_a_to_b_kcal_per_mol": -5.1, "b_at_equilibrium": ">99"}
{"tautomer_a": "O=NCSc1nnn(C(=O)Oc2ccc3c(c2)NCCCC3)n1", "tautomer_b": "O=C(Oc1ccc2c(c1)NCCCC2)n1nnc(SC=NO)n1", "delta_h_a_to_b_kcal_per_mol": -18.0, "delta_g_a_to_b_kcal_per_mol": -17.8, "b_at_equilibrium": ">99"}